Calculated positions (Å) and forces (eV/Å, ±0.009), distorted molecules. Atoms in the order of the SMILES, hydrogens last

# CS[C@H]1CCC=C[C@@H]1C

Energy above the relaxed shape: 1.010 eV

| atom | x (Å) | y (Å) | z (Å) | Fx (eV/Å) | Fy (eV/Å) | Fz (eV/Å) |
| --- | --- | --- | --- | --- | --- | --- |
| C1 | -3.013 | 0.258 | 0.996 | 0.003 | -0.008 | -0.004 |
| S2 | -1.509 | -0.548 | 1.571 | 0.023 | -0.015 | 0.007 |
| C3 | -0.368 | -0.052 | 0.248 | 0.000 | 0.045 | -0.091 |
| C4 | 0.057 | 1.405 | 0.379 | -0.012 | 0.014 | -0.013 |
| C5 | 0.904 | 1.826 | -0.816 | -0.052 | -0.015 | 0.081 |
| C6 | 1.979 | 0.815 | -1.089 | 0.387 | -0.253 | -0.139 |
| C7 | 1.961 | -0.417 | -0.577 | 2.925 | -2.346 | -0.766 |
| C8 | 0.849 | -0.981 | 0.270 | 0.276 | -0.304 | 0.010 |
| C9 | 0.507 | -2.392 | -0.203 | -0.042 | -0.024 | -0.015 |
| H10 | -3.794 | 0.017 | 1.713 | 0.007 | 0.002 | -0.003 |
| H11 | -2.899 | 1.339 | 0.953 | 0.001 | 0.004 | 0.003 |
| H12 | -3.300 | -0.124 | 0.018 | -0.005 | 0.007 | -0.002 |
| H13 | -0.894 | -0.197 | -0.704 | 0.005 | 0.007 | 0.019 |
| H14 | -0.816 | 2.051 | 0.471 | -0.013 | 0.007 | 0.000 |
| H15 | 0.636 | 1.510 | 1.299 | 0.002 | 0.004 | 0.004 |
| H16 | 1.357 | 2.802 | -0.629 | 0.006 | -0.032 | -0.005 |
| H17 | 0.276 | 1.947 | -1.704 | 0.001 | -0.009 | -0.008 |
| H18 | 2.806 | 1.113 | -1.721 | -0.030 | 0.009 | 0.009 |
| H19 | 3.027 | -1.294 | -0.856 | -3.484 | 2.863 | 0.910 |
| H20 | 1.205 | -1.046 | 1.307 | 0.005 | 0.004 | -0.029 |
| H21 | 1.387 | -3.033 | -0.161 | -0.001 | 0.028 | 0.004 |
| H22 | 0.160 | -2.366 | -1.239 | 0.011 | 0.004 | 0.020 |
| H23 | -0.274 | -2.835 | 0.410 | -0.012 | 0.009 | 0.004 |

# CP(C)c1ccc([Si](C)(C)C)o1

Energy above the relaxed shape: 0.296 eV

| atom | x (Å) | y (Å) | z (Å) | Fx (eV/Å) | Fy (eV/Å) | Fz (eV/Å) |
| --- | --- | --- | --- | --- | --- | --- |
| C1 | 1.115 | -3.522 | -0.289 | -0.551 | -0.205 | -1.671 |
| P2 | 1.763 | -2.741 | 1.210 | 0.698 | 0.325 | 0.194 |
| C3 | 0.305 | -2.913 | 2.276 | -1.733 | -0.325 | -0.894 |
| C4 | 1.583 | -0.996 | 0.765 | 0.213 | -0.097 | -0.193 |
| C5 | 2.466 | 0.043 | 0.775 | 2.593 | -1.156 | 1.097 |
| C6 | 1.821 | 1.188 | 0.297 | -0.998 | 0.197 | -0.460 |
| C7 | 0.544 | 0.793 | -0.031 | -0.496 | 0.332 | 0.140 |
| Si8 | -0.980 | 1.724 | -0.681 | 1.368 | -0.283 | -0.554 |
| C9 | -2.353 | 1.619 | 0.529 | -0.470 | -0.984 | 0.111 |
| C10 | -0.424 | 3.484 | -0.961 | -0.172 | -0.184 | 0.437 |
| C11 | -1.437 | 0.916 | -2.312 | -0.781 | 1.687 | 0.410 |
| O12 | 0.403 | -0.550 | 0.265 | -0.418 | 0.499 | -0.225 |
| H13 | 1.018 | -4.614 | -0.169 | -0.002 | 0.451 | 0.162 |
| H14 | 1.782 | -3.376 | -1.174 | -0.293 | 0.008 | 0.845 |
| H15 | 0.125 | -3.104 | -0.591 | 0.596 | -0.336 | 0.338 |
| H16 | 0.435 | -2.387 | 3.204 | 0.139 | 0.076 | 0.454 |
| H17 | -0.622 | -2.495 | 1.766 | 1.063 | -0.499 | 0.578 |
| H18 | 0.127 | -3.994 | 2.455 | 0.123 | 0.622 | 0.082 |
| H19 | 3.538 | -0.082 | 1.112 | -1.545 | 0.336 | -0.450 |
| H20 | 2.209 | 2.184 | 0.194 | 0.084 | 0.063 | -0.029 |
| H21 | -2.579 | 0.543 | 0.721 | 0.096 | 0.764 | -0.045 |
| H22 | -3.252 | 2.086 | 0.138 | -0.153 | 0.040 | -0.038 |
| H23 | -2.103 | 2.092 | 1.466 | 0.082 | 0.096 | 0.321 |
| H24 | -1.265 | 4.031 | -1.365 | -0.147 | 0.292 | -0.257 |
| H25 | -0.145 | 3.974 | -0.034 | -0.039 | 0.023 | 0.270 |
| H26 | 0.429 | 3.583 | -1.616 | 0.134 | -0.108 | -0.391 |
| H27 | -2.338 | 1.422 | -2.725 | 0.537 | -0.426 | 0.123 |
| H28 | -1.649 | -0.102 | -2.139 | -0.350 | -1.273 | 0.064 |
| H29 | -0.630 | 0.995 | -3.013 | 0.419 | 0.063 | -0.422 |

# CC(=O)O/N=C\C#N

Energy above the relaxed shape: 1.422 eV

| atom | x (Å) | y (Å) | z (Å) | Fx (eV/Å) | Fy (eV/Å) | Fz (eV/Å) |
| --- | --- | --- | --- | --- | --- | --- |
| C1 | -1.398 | -1.072 | -1.320 | -1.294 | -0.562 | 0.902 |
| C2 | -1.365 | -0.300 | -0.025 | 7.882 | -1.402 | -6.480 |
| O3 | -2.130 | -0.152 | 0.759 | -5.498 | 1.394 | 5.728 |
| O4 | 0.096 | 0.146 | 0.094 | -3.648 | -0.448 | 0.676 |
| N5 | 0.174 | 0.851 | 1.341 | -5.834 | -2.224 | -2.157 |
| C6 | 1.325 | 1.108 | 1.405 | 10.851 | 4.265 | 3.029 |
| C7 | 2.467 | 0.824 | 0.497 | -0.514 | -0.607 | -1.112 |
| N8 | 3.332 | 0.623 | -0.266 | -0.906 | 0.331 | 1.144 |
| H9 | -0.720 | -1.921 | -1.231 | -0.294 | -0.114 | 0.207 |
| H10 | -2.468 | -1.379 | -1.390 | 1.013 | -0.028 | -0.490 |
| H11 | -1.037 | -0.539 | -2.172 | -0.075 | 0.696 | -0.400 |
| H12 | 1.805 | 1.767 | 2.246 | -1.683 | -1.302 | -1.048 |

# CC(=O)O/C=C/CCc1ccccc1

Energy above the relaxed shape: 1.713 eV

| atom | x (Å) | y (Å) | z (Å) | Fx (eV/Å) | Fy (eV/Å) | Fz (eV/Å) |
| --- | --- | --- | --- | --- | --- | --- |
| C1 | 5.138 | -0.444 | -0.227 | 1.168 | 3.525 | -3.782 |
| C2 | 4.065 | 0.426 | -0.971 | 2.509 | -2.454 | 1.211 |
| O3 | 4.259 | 1.325 | -1.699 | 0.581 | 2.185 | -1.542 |
| O4 | 2.913 | -0.066 | -0.654 | -4.453 | -0.656 | 0.513 |
| C5 | 1.714 | 0.542 | -1.215 | 4.488 | 0.797 | -0.781 |
| C6 | 0.524 | 0.119 | -0.958 | 1.519 | -1.355 | 1.567 |
| C7 | -0.586 | 0.710 | -1.553 | -4.079 | 2.795 | -1.632 |
| C8 | -1.578 | 1.441 | -0.608 | -0.250 | -3.037 | 2.827 |
| C9 | -2.173 | 0.345 | 0.410 | -1.080 | 0.086 | -1.490 |
| C10 | -3.272 | -0.579 | 0.035 | 4.774 | 5.588 | -1.720 |
| C11 | -3.697 | -1.450 | 0.887 | -2.937 | -3.915 | 0.897 |
| C12 | -3.144 | -1.630 | 2.118 | 1.528 | 0.730 | 3.145 |
| C13 | -2.127 | -0.746 | 2.566 | -0.757 | -0.720 | -0.780 |
| C14 | -1.662 | 0.247 | 1.678 | 0.801 | -0.261 | 0.827 |
| H15 | 4.899 | -0.343 | 0.736 | -0.643 | 0.162 | 3.895 |
| H16 | 6.132 | 0.032 | -0.438 | -0.882 | -0.689 | 0.235 |
| H17 | 5.104 | -1.439 | -0.508 | -0.122 | -1.834 | -0.708 |
| H18 | 2.031 | 1.319 | -1.912 | -0.514 | -0.124 | 0.244 |
| H19 | 0.442 | -0.681 | -0.272 | -0.402 | -0.771 | 0.649 |
| H20 | -0.372 | 1.475 | -2.296 | 0.743 | -0.109 | -0.183 |
| H21 | -1.184 | -0.004 | -2.097 | -0.251 | -0.542 | -0.165 |
| H22 | -1.107 | 2.162 | 0.070 | 0.094 | 0.098 | -0.598 |
| H23 | -2.445 | 1.848 | -1.072 | -0.287 | 0.565 | -0.849 |
| H24 | -3.553 | -0.459 | -0.969 | -0.981 | -0.196 | -1.089 |
| H25 | -4.505 | -2.104 | 0.548 | 0.198 | -0.003 | 0.344 |
| H26 | -3.494 | -2.385 | 2.835 | 0.038 | 0.306 | -0.617 |
| H27 | -1.690 | -0.850 | 3.558 | -0.156 | -0.009 | -0.278 |
| H28 | -0.799 | 0.865 | 1.980 | -0.649 | -0.163 | -0.141 |

# C=Cc1cccc(Cc2ccc(C#N)cc2)c1

Energy above the relaxed shape: 0.154 eV

| atom | x (Å) | y (Å) | z (Å) | Fx (eV/Å) | Fy (eV/Å) | Fz (eV/Å) |
| --- | --- | --- | --- | --- | --- | --- |
| C1 | -0.717 | 4.040 | 2.525 | -0.012 | -0.003 | 0.002 |
| C2 | 0.499 | 3.512 | 2.356 | -0.007 | -0.009 | -0.013 |
| C3 | 0.890 | 2.512 | 1.353 | -0.019 | 0.013 | 0.008 |
| C4 | 2.222 | 2.107 | 1.289 | -0.003 | -0.007 | -0.017 |
| C5 | 2.635 | 1.164 | 0.353 | -0.004 | -0.006 | 0.000 |
| C6 | 1.719 | 0.611 | -0.528 | 0.007 | 0.001 | 0.006 |
| C7 | 0.377 | 1.001 | -0.483 | -0.013 | 0.008 | -0.010 |
| C8 | -0.619 | 0.384 | -1.435 | 0.015 | 0.015 | -0.022 |
| C9 | -0.762 | -1.106 | -1.247 | 0.011 | -0.019 | -0.019 |
| C10 | -0.622 | -1.981 | -2.321 | -0.023 | 0.053 | 0.081 |
| C11 | -0.763 | -3.352 | -2.150 | -0.385 | 2.319 | 2.907 |
| C12 | -1.047 | -3.862 | -0.885 | -0.002 | 0.090 | 0.055 |
| C13 | -1.191 | -5.277 | -0.698 | 0.012 | 0.091 | -0.014 |
| N14 | -1.306 | -6.418 | -0.546 | -0.011 | -0.097 | 0.012 |
| C15 | -1.186 | -2.996 | 0.203 | -0.008 | -0.048 | 0.013 |
| C16 | -1.040 | -1.632 | 0.018 | 0.000 | 0.006 | -0.019 |
| C17 | -0.023 | 1.943 | 0.454 | -0.004 | -0.001 | 0.012 |
| H18 | -1.561 | 3.766 | 1.906 | 0.018 | 0.004 | 0.008 |
| H19 | -0.895 | 4.771 | 3.299 | 0.001 | -0.003 | -0.008 |
| H20 | 1.299 | 3.838 | 3.011 | 0.000 | 0.002 | 0.001 |
| H21 | 2.939 | 2.536 | 1.977 | 0.010 | 0.006 | 0.012 |
| H22 | 3.672 | 0.860 | 0.315 | 0.007 | 0.000 | -0.001 |
| H23 | 2.037 | -0.131 | -1.249 | -0.001 | -0.003 | -0.003 |
| H24 | -0.318 | 0.584 | -2.465 | -0.001 | -0.004 | 0.021 |
| H25 | -1.591 | 0.860 | -1.292 | -0.010 | 0.008 | 0.004 |
| H26 | -0.402 | -1.587 | -3.305 | 0.003 | -0.004 | -0.006 |
| H27 | -0.659 | -3.973 | -2.920 | 0.403 | -2.424 | -3.022 |
| H28 | -1.404 | -3.399 | 1.181 | 0.002 | 0.007 | 0.002 |
| H29 | -1.132 | -0.963 | 0.863 | -0.001 | 0.005 | 0.010 |
| H30 | -1.064 | 2.238 | 0.486 | 0.015 | -0.002 | -0.002 |

# CP(C)c1cccc(N)c1

Energy above the relaxed shape: 0.330 eV

| atom | x (Å) | y (Å) | z (Å) | Fx (eV/Å) | Fy (eV/Å) | Fz (eV/Å) |
| --- | --- | --- | --- | --- | --- | --- |
| C1 | 0.464 | 2.385 | 1.656 | -1.560 | -0.325 | 0.746 |
| P2 | -0.934 | 1.189 | 1.337 | 0.210 | 0.327 | 0.448 |
| C3 | -1.921 | 2.175 | 0.146 | 0.563 | -0.130 | -0.001 |
| C4 | -0.122 | -0.018 | 0.236 | 0.709 | 2.325 | -1.712 |
| C5 | 0.579 | 0.374 | -0.965 | -0.663 | 1.444 | 0.824 |
| C6 | 1.160 | -0.540 | -1.793 | -0.295 | -1.730 | 1.400 |
| C7 | 1.126 | -1.925 | -1.432 | -0.328 | 0.873 | -0.799 |
| C8 | 0.418 | -2.311 | -0.322 | -0.226 | -0.607 | 0.995 |
| N9 | 0.399 | -3.689 | 0.077 | -0.307 | 1.180 | 0.074 |
| C10 | -0.210 | -1.318 | 0.518 | 0.695 | -3.124 | -0.217 |
| H11 | 0.871 | 2.737 | 0.760 | 0.768 | 0.465 | -1.452 |
| H12 | 1.205 | 1.876 | 2.230 | 0.568 | -0.249 | 0.430 |
| H13 | 0.097 | 3.256 | 2.209 | -0.036 | -0.287 | 0.054 |
| H14 | -2.705 | 1.546 | -0.240 | -0.324 | -0.111 | -0.225 |
| H15 | -2.347 | 3.006 | 0.672 | -0.410 | 0.368 | 0.403 |
| H16 | -1.338 | 2.600 | -0.664 | 0.154 | -0.135 | -0.258 |
| H17 | 0.629 | 1.460 | -1.197 | 0.003 | -0.935 | 0.068 |
| H18 | 1.674 | -0.256 | -2.660 | 0.574 | 0.438 | -1.058 |
| H19 | 1.551 | -2.683 | -2.088 | 0.080 | 0.219 | 0.174 |
| H20 | -0.399 | -3.895 | 0.665 | 0.187 | -0.116 | -0.205 |
| H21 | 0.482 | -4.342 | -0.688 | -0.087 | 0.123 | 0.051 |
| H22 | -0.694 | -1.670 | 1.410 | -0.275 | -0.014 | 0.259 |